Isomers (computed, isolated molecules, 298.15 K):

C12H25FN2O3 (±0.3 kcal/mol)

| isomer | ΔH relative to the lowest isomer listed (kcal/mol) |
| --- | --- |
| CO[C@@H](C)[C@@H]1C[C@H](O)C[C@](F)(N(CN)CCO)C1 | 0.0 |
| CO[C@@H](C)[C@@H]1C[C@H](O)C[C@@](F)(N(CN)CCO)C1 | 0.5 |
| CO[C@@H](C)[C@@H]1C[C@@H](O)C[C@@](F)(N(CN)CCO)C1 | 3.5 |
| CO[C@@H](C)[C@@H]1C[C@@H](O)C[C@](F)(N(CN)CCO)C1 | 6.0 |

C19H20N4 (±1 kcal/mol)

| isomer | ΔH relative to the lowest isomer listed (kcal/mol) |
| --- | --- |
| CCC(C)(C)c1ccnc(/C=C/c2cccc3cncnc23)n1 | 0.0 |
| C[C@@H](c1nncc2c1NCCCC2)c1nccc2ccccc12 | 10.4 |
| c1cnc2ccc3c(c2c1)CC[C@@H](CCc1cnncn1)CC3 | 19.5 |
| CN(C)[C@H]1C[C@@H](/N=N/c2cccc3c2ccc2ncccc23)C1 | 44.9 |
| CC[C@@H]1CNC[C@@H](C#Cc2cccc3cc4nn[nH]c4cc23)C1 | 49.6 |

C15H18O3S (±0.3 kcal/mol)

| isomer | ΔH relative to the lowest isomer listed (kcal/mol) |
| --- | --- |
| O=C[C@@H]1CCC[C@H]2O[C@@H](COc3ccccc3)S[C@@H]12 | 0.0 |
| O=C[C@@H]1CCC[C@@H]2O[C@H](COc3ccccc3)S[C@@H]12 | 2.2 |
| O=C[C@@H]1CCC[C@@H]2O[C@@H](COc3ccccc3)S[C@H]12 | 3.2 |
| O=C[C@@H]1CCC[C@@H]2O[C@H](COc3ccccc3)S[C@H]12 | 3.5 |

C9H17NO2 (±0.5 kcal/mol)

| isomer | ΔH relative to the lowest isomer listed (kcal/mol) |
| --- | --- |
| CC(C)[C@@H]1CCC[C@H](C(N)=O)O1 | 0.0 |
| CC[C@@H]1CCC[C@H](NC(C)=O)O1 | 3.1 |
| COC(=O)N1CC[C@@H](C(C)C)C1 | 4.8 |
| C=C(C)N[C@@H](C(=O)O)C(C)(C)C | 10.3 |
| CC(=O)O[C@@H]1CCN(C(C)C)C1 | 13.9 |
| C=C[C@@H](N)C(=O)OCC(C)(C)C | 21.4 |
| CC(C)(C)N[C@@H](C(=O)O)C1CC1 | 22.4 |
| C=CCOC(=O)[C@@H](N)C(C)(C)C | 23.1 |
| CC(=O)[C@@H]1CCC[C@H](N(C)C)O1 | 28.7 |
| CC(C)COC(=O)[C@@H](N)C1CC1 | 29.1 |
| CC(C)[C@@H](N)C(=O)OCC1CC1 | 29.3 |
| CC(=O)ON1CC[C@@H](C(C)C)C1 | 43.0 |

C16H20N2OS (±0.9 kcal/mol)

| isomer | ΔH relative to the lowest isomer listed (kcal/mol) |
| --- | --- |
| Cc1ccsc1C(=O)c1cccc(NCC(C)(C)C)n1 | 0.0 |
| C#Cc1ccc(C)cc1CN(C(N)=O)[C@@H]1CC[C@H](S)C1 | 24.4 |
| CC(=O)NNc1ccc(C#CC2CCSCC2)c(C)c1 | 44.1 |
| C[C@@H]1Cc2c(C(C)(C)C)oc(Nc3ncccc3S)c21 | 47.6 |

C10H15BFN5O4S3 (±0.3 kcal/mol)

| isomer | ΔH relative to the lowest isomer listed (kcal/mol) |
| --- | --- |
| CN(C[C@@H]([C@@](C)(F)c1ncsn1)S(C)(=O)=O)c1nsc(B(O)O)n1 | 0.0 |
| CN(C[C@@H]([C@](C)(F)c1ncsn1)S(C)(=O)=O)c1nsc(B(O)O)n1 | 1.0 |

C8H12N2O2S (±0.2 kcal/mol)

| isomer | ΔH relative to the lowest isomer listed (kcal/mol) |
| --- | --- |
| CN[C@@H]1OCC[C@H]1Oc1cnsc1 | 0.0 |
| CN[C@@H]1OCC[C@@H]1Oc1cnsc1 | 1.8 |

C11H19F5N2 (±0.3 kcal/mol)

| isomer | ΔH relative to the lowest isomer listed (kcal/mol) |
| --- | --- |
| CC(C)(C)[C@@H]1[C@H](C(N)(F)F)CNC[C@H]1C(F)(F)F | 0.0 |
| CC(C)(C)[C@@H]1[C@@H](C(N)(F)F)CNC[C@@H]1C(F)(F)F | 1.9 |
| CC(C)(C)[C@@H]1[C@H](C(F)(F)F)CNC[C@@H]1C(N)(F)F | 8.8 |